Reaction enthalpies from bond strengths, calculated (isolated molecules, 298.15 K, bond dissociation enthalpies in kJ/mol, ±2 kJ/mol)

CC(=O)OC(C)CBr + ammonia, N → methylamine, CN + CC(CBr)OC=O
Broken: C-C in CC(=O)OC(C)CBr 395, N-H in ammonia, N 449
Formed: C-N in methylamine, CN 352, C-H in CC(CBr)OC=O 414
ΔH = 844 - 766 = 78 kJ/mol